## Calculated conformers (gas phase, atoms numbered as in the SMILES, hydrogens last, ±0.1 kcal/mol)

### C=C(/C=C/Cc1ccccc1)C1CCC1

conformer	shape	energy above the lowest (kcal/mol)
1	C1-C2-C3-C4 -175°; C3-C4-C5-C6 121°; C4-C5-C6-C7 -51°; C1-C2-C12-C13 -113°	0.00
2	C1-C2-C3-C4 177°; C3-C4-C5-C6 -121°; C4-C5-C6-C7 -115°; C1-C2-C12-C13 5°	0.04
3	C1-C2-C3-C4 -177°; C3-C4-C5-C6 -120°; C4-C5-C6-C7 62°; C1-C2-C12-C13 -6°	0.13
4	C1-C2-C3-C4 -174°; C3-C4-C5-C6 6°; C4-C5-C6-C7 -95°; C1-C2-C12-C13 -7°	0.28
5	C1-C2-C3-C4 -178°; C3-C4-C5-C6 119°; C4-C5-C6-C7 107°; C1-C2-C12-C13 4°	1.33

### C=CC/C=C\C(=C)c1ccncc1

conformer	shape	energy above the lowest (kcal/mol)
1	C1-C2-C3-C4 8°; C2-C3-C4-C5 -120°; C4-C5-C6-C7 -153°; C5-C6-C8-C9 -138°	0.00
2	C1-C2-C3-C4 129°; C2-C3-C4-C5 -126°; C4-C5-C6-C7 -149°; C5-C6-C8-C9 44°	0.34
3	C1-C2-C3-C4 12°; C2-C3-C4-C5 -125°; C4-C5-C6-C7 -52°; C5-C6-C8-C9 -31°	0.48
4	C1-C2-C3-C4 -114°; C2-C3-C4-C5 -120°; C4-C5-C6-C7 -147°; C5-C6-C8-C9 43°	0.48
5	C1-C2-C3-C4 115°; C2-C3-C4-C5 128°; C4-C5-C6-C7 -149°; C5-C6-C8-C9 -140°	0.67

### CC(=O)CBCCC#N

conformer	shape	energy above the lowest (kcal/mol)
1	C1-C2-C4-B5 -95°; C2-C4-B5-C6 -16°; C4-B5-C6-C7 138°; B5-C6-C7-C8 -61°	0.00
2	C1-C2-C4-B5 -94°; C2-C4-B5-C6 -114°; C4-B5-C6-C7 174°; B5-C6-C7-C8 178°	0.96
3	C1-C2-C4-B5 -98°; C2-C4-B5-C6 -104°; C4-B5-C6-C7 174°; B5-C6-C7-C8 177°	0.97

### CC/C(=C\[C@H]1CO1)C1CC1

conformer	shape	energy above the lowest (kcal/mol)
1	C1-C2-C3-C4 -101°; C3-C4-C5-C6 154°; C2-C3-C8-C9 -91°	0.00
2	C1-C2-C3-C4 110°; C3-C4-C5-C6 151°; C2-C3-C8-C9 163°	0.03
3	C1-C2-C3-C4 103°; C3-C4-C5-C6 155°; C2-C3-C8-C9 -156°	0.22
4	C1-C2-C3-C4 101°; C3-C4-C5-C6 -118°; C2-C3-C8-C9 -88°	1.48
5	C1-C2-C3-C4 99°; C3-C4-C5-C6 -135°; C2-C3-C8-C9 164°	1.57